Tautomers (calculated, gas phase, 298.15 K, ±0.7 kcal/mol):

tautomer A,tautomer B,ΔH (A to B) (kcal/mol),ΔG (A to B) (kcal/mol)
NC(C(O)=NCC(F)(F)F)c1ccccc1,NC(C(=O)NCC(F)(F)F)c1ccccc1,-12.2,-12.4
NC(=C(O)NCC(F)(F)F)c1ccccc1,NC(C(=O)NCC(F)(F)F)c1ccccc1,-23.3,-23.4
N=C(c1ccccc1)C(O)NCC(F)(F)F,NC(C(=O)NCC(F)(F)F)c1ccccc1,-19.6,-20.3